Computed forces (±0.009 eV/Å), one bond to hydrogen stretched or pressed. Atoms in the order of the SMILES, hydrogens last

molecule	bond	relaxed length (Å)	length (Å)	force on H, away from its neighbour (eV/Å)	energy above the relaxed shape (eV)
C=C[C@H](S)C[C@@H](C=C)P(C)C	C1–H13	1.081	1.297	-4.216	0.557
C/[N+]([O-])=C/[Si](C)(C)C	C6–H13	1.089	1.308	-4.009	0.535
C(/C=C\c1ccco1)=C/C=C/c1cccs1	C2–H18	1.083	0.952	6.623	0.378
N#CCC[C@](N)(O)CC#N	C3–H11	1.088	1.198	-2.688	0.163
[SiH3][SiH2]OC[C@H]1CO1	C6–H16	1.081	1.188	-2.731	0.163
C=C/C=C/c1cccc(N(C)C)c1	C4–H18	1.086	0.998	3.806	0.152